## Computed conformers (gas phase, atoms numbered as in the SMILES, hydrogens last, machine-learned potential, ±0.1 kcal/mol)

### CC(=O)[C@H]1NN[C@H]2[C@@H]1CNCCC[C@H]2/N=N/C1CCNCC1

conformer: shape | relative energy (kcal/mol)
- 1: C1-C2-C4-N5 -34°; C13-C14-N15-N16 -145°; N15-N16-C17-C18 -131°; N16 on C17 axial | 0.00
- 2: C1-C2-C4-N5 -34°; C13-C14-N15-N16 24°; N15-N16-C17-C18 -107°; N16 on C17 axial | 0.03
- 3: C1-C2-C4-N5 -35°; C13-C14-N15-N16 -117°; N15-N16-C17-C18 -110°; N16 on C17 axial | 0.14
- 4: C1-C2-C4-N5 -34°; C13-C14-N15-N16 -124°; N15-N16-C17-C18 -8°; N16 on C17 axial | 0.86
- 5: C1-C2-C4-N5 -36°; C13-C14-N15-N16 -147°; N15-N16-C17-C18 -133°; N16 on C17 equatorial; hydrogen bond N6-H···N10 2.25 Å | 1.43

### CC(=O)[C@H]1NN[C@H]2[C@@H]1CNCCC[C@@H]2/N=N/C1CCNCC1

- 1: C1-C2-C4-N5 -31°; C13-C14-N15-N16 107°; N15-N16-C17-C18 118°; N16 on C17 equatorial | 0.00
- 2: C1-C2-C4-N5 -31°; C13-C14-N15-N16 112°; N15-N16-C17-C18 127°; N16 on C17 equatorial | 0.08
- 3: C1-C2-C4-N5 38°; C13-C14-N15-N16 100°; N15-N16-C17-C18 88°; N16 on C17 equatorial | 0.67
- 4: C1-C2-C4-N5 -35°; C13-C14-N15-N16 -32°; N15-N16-C17-C18 -129°; N16 on C17 equatorial | 2.89
- 5: C1-C2-C4-N5 -171°; C13-C14-N15-N16 106°; N15-N16-C17-C18 115°; N16 on C17 equatorial | 3.08

### C=Cc1csc(C(=O)OC)n1

- 1: C1-C2-C3-C4 -180°; S5-C6-C7-O8 0°; C6-C7-O9-C10 -180° | 0.00
- 2: C1-C2-C3-C4 -180°; S5-C6-C7-O8 -180°; C6-C7-O9-C10 -180° | 0.79
- 3: C1-C2-C3-C4 0°; S5-C6-C7-O8 0°; C6-C7-O9-C10 -180° | 1.28
- 4: C1-C2-C3-C4 0°; S5-C6-C7-O8 -180°; C6-C7-O9-C10 -180° | 2.10
- 5: C1-C2-C3-C4 180°; S5-C6-C7-O8 -1°; C6-C7-O9-C10 -1° | 6.70